# Calculated bond dissociation enthalpies (gas phase, 298.15 K, some bonds left out, ±0.02 eV)

## O=C(Nc1cccc(F)c1)c1cc(OC(F)(F)F)ccn1

| bond | radicals formed | bond dissociation enthalpy (eV) |
| --- | --- | --- |
| C-O | [O]c1ccnc(C(=O)Nc2cccc(F)c2)c1 + F[C](F)F | 3.811 |
| C-N | O=[C]c1cc(OC(F)(F)F)ccn1 + [NH]c1cccc(F)c1 | 3.995 |
| C-C | O=[C]Nc1cccc(F)c1 + FC(F)(F)Oc1c[c]ncc1 | 4.407 |
| N-H | O=C([N]c1cccc(F)c1)c1cc(OC(F)(F)F)ccn1 + hydrogen atom, [H] | 4.656 |
| C-H | O=C(Nc1cccc(F)c1)c1cc(OC(F)(F)F)c[c]n1 + hydrogen atom, [H] | 4.722 |
| C-O | O=C(Nc1cccc(F)c1)c1c[c]ccn1 + [O]C(F)(F)F | 4.751 |
| C-H | O=C(Nc1c[c]cc(F)c1)c1cc(OC(F)(F)F)ccn1 + hydrogen atom, [H] | 4.905 |
| C-H | O=C(Nc1[c]ccc(F)c1)c1cc(OC(F)(F)F)ccn1 + hydrogen atom, [H] | 4.954 |
| C-H | O=C(Nc1cccc(F)c1)c1cc(OC(F)(F)F)[c]cn1 + hydrogen atom, [H] | 5.003 |
| C-H | O=C(Nc1cc[c]c(F)c1)c1cc(OC(F)(F)F)ccn1 + hydrogen atom, [H] | 5.027 |
| C-H | O=C(Nc1[c]c(F)ccc1)c1cc(OC(F)(F)F)ccn1 + hydrogen atom, [H] | 5.044 |
| C-H | O=C(Nc1cccc(F)c1)c1[c]c(OC(F)(F)F)ccn1 + hydrogen atom, [H] | 5.076 |
| C-F | O=C(Nc1c[c]ccc1)c1cc(OC(F)(F)F)ccn1 + fluorine atom, [F] | 5.489 |
| C-F | O=C(Nc1cccc(F)c1)c1cc(O[C](F)F)ccn1 + fluorine atom, [F] | 5.493 |

## CNC1CCNC([Si](C)(C)COC(F)(F)F)N1

| bond | radicals formed | bond dissociation enthalpy (eV) |
| --- | --- | --- |
| C-Si | CNC1CCN[CH]N1 + C[Si](C)COC(F)(F)F | 3.480 |
| C-N | C[NH] + C[Si](C)(COC(F)(F)F)C1N[CH]CCN1 | 3.505 |
| C-N | methyl radical, [CH3] + C[Si](C)(COC(F)(F)F)C1NCCC([NH])N1 | 3.571 |
| C-H | CNC1CCN[C]([Si](C)(C)COC(F)(F)F)N1 + hydrogen atom, [H] | 3.587 |
| C-Si | CNC1CCNC([Si](C)C)N1 + [CH2]OC(F)(F)F | 3.866 |
| C-H | CN[C]1CCNC([Si](C)(C)COC(F)(F)F)N1 + hydrogen atom, [H] | 3.942 |
| C-Si | CNC1CCNC([Si](C)COC(F)(F)F)N1 + methyl radical, [CH3] | 3.987 |
| C-H | CNC1C[CH]NC([Si](C)(C)COC(F)(F)F)N1 + hydrogen atom, [H] | 3.995 |
| C-H | [CH2]NC1CCNC([Si](C)(C)COC(F)(F)F)N1 + hydrogen atom, [H] | 4.017 |
| C-O | [CH2][Si](C)(C)C1NCCC(NC)N1 + [O]C(F)(F)F | 4.050 |
| C-O | CNC1CCNC([Si](C)(C)C[O])N1 + F[C](F)F | 4.091 |
| N-H | CNC1CC[N]C([Si](C)(C)COC(F)(F)F)N1 + hydrogen atom, [H] | 4.107 |
| C-H | CNC1CCNC([Si](C)(C)[CH]OC(F)(F)F)N1 + hydrogen atom, [H] | 4.124 |
| N-H | C[N]C1CCNC([Si](C)(C)COC(F)(F)F)N1 + hydrogen atom, [H] | 4.169 |
| N-H | CNC1CCNC([Si](C)(C)COC(F)(F)F)[N]1 + hydrogen atom, [H] | 4.173 |
| C-H | CNC1[CH]CNC([Si](C)(C)COC(F)(F)F)N1 + hydrogen atom, [H] | 4.309 |
| C-H | [CH2][Si](C)(COC(F)(F)F)C1NCCC(NC)N1 + hydrogen atom, [H] | 4.379 |
| C-F | CNC1CCNC([Si](C)(C)CO[C](F)F)N1 + fluorine atom, [F] | 5.563 |

## NCc1csc(S)n1

| bond | radicals formed | bond dissociation enthalpy (eV) |
| --- | --- | --- |
| C-N | amino radical, [NH2] + [CH2]c1csc(S)n1 | 3.209 |
| S-H | NCc1csc([S])n1 + hydrogen atom, [H] | 3.412 |
| C-H | N[CH]c1csc(S)n1 + hydrogen atom, [H] | 3.475 |
| C-S | NCc1cs[c]n1 + sulfanyl radical, [SH] | 3.757 |
| C-C | [CH2]N + Sc1n[c]cs1 | 4.315 |
| N-H | [NH]Cc1csc(S)n1 + hydrogen atom, [H] | 4.369 |
| C-H | NCc1[c]sc(S)n1 + hydrogen atom, [H] | 5.145 |

## O=C(C=CCF)CCc1ccccc1

| bond | radicals formed | bond dissociation enthalpy (eV) |
| --- | --- | --- |
| C-C | [CH2]C(=O)C=CCF + benzyl radical, [CH2]c1ccccc1 | 3.108 |
| C-H | O=C(C=C[CH]F)CCc1ccccc1 + hydrogen atom, [H] | 3.520 |
| C-C | O=[C]C=CCF + [CH2]Cc1ccccc1 | 3.677 |
| C-H | O=C(C=CCF)C[CH]c1ccccc1 + hydrogen atom, [H] | 3.837 |
| C-H | O=C([CH]Cc1ccccc1)C=CCF + hydrogen atom, [H] | 3.975 |
| C-F | [CH2]C=CC(=O)CCc1ccccc1 + fluorine atom, [F] | 4.098 |
| C-C | O=[C]CCc1ccccc1 + [CH]=CCF | 4.203 |
| C-C | [CH]=CC(=O)CCc1ccccc1 + [CH2]F | 4.448 |
| C-C | [CH2]CC(=O)C=CCF + phenyl radical, [c]1ccccc1 | 4.449 |
| C-H | O=C([C]=CCF)CCc1ccccc1 + hydrogen atom, [H] | 4.693 |
| C-H | O=C(C=[C]CF)CCc1ccccc1 + hydrogen atom, [H] | 4.778 |
| C-H | O=C(C=CCF)CCc1[c]cccc1 + hydrogen atom, [H] | 4.863 |
| C-H | O=C(C=CCF)CCc1c[c]ccc1 + hydrogen atom, [H] | 4.879 |
| C-H | O=C(C=CCF)CCc1cc[c]cc1 + hydrogen atom, [H] | 4.898 |

## O=CC(O)C(O)CO

| bond | radicals formed | bond dissociation enthalpy (eV) |
| --- | --- | --- |
| C-C | O=C[CH]O + O[CH]CO | 2.996 |
| C-C | formyl radical, [CH]=O + O[CH]C(O)CO | 3.464 |
| C-H | O=C[C](O)C(O)CO + hydrogen atom, [H] | 3.520 |
| C-C | O=CC(O)[CH]O + [CH2]O | 3.702 |
| C-O | O=C[CH]C(O)CO + hydroxyl radical, [OH] | 3.882 |
| C-H | O=[C]C(O)C(O)CO + hydrogen atom, [H] | 4.016 |
| C-H | O=CC(O)[C](O)CO + hydrogen atom, [H] | 4.095 |
| C-H | O=CC(O)C(O)[CH]O + hydrogen atom, [H] | 4.181 |
| C-O | [CH2]C(O)C(O)C=O + hydroxyl radical, [OH] | 4.190 |
| C-O | O=CC(O)[CH]CO + hydroxyl radical, [OH] | 4.302 |
| O-H | [O]CC(O)C(O)C=O + hydrogen atom, [H] | 4.641 |
| O-H | [O]C(CO)C(O)C=O + hydrogen atom, [H] | 4.765 |
| O-H | [O]C(C=O)C(O)CO + hydrogen atom, [H] | 4.834 |

## N#CCC(O)C(O)C[N+](=O)[O-]

| bond | radicals formed | bond dissociation enthalpy (eV) |
| --- | --- | --- |
| C-N | [CH2]C(O)C(O)CC#N + O=[N+][O-] | 2.732 |
| C-C | [CH2]C#N + O=[N+]([O-])CC(O)[CH]O | 3.474 |
| C-C | N#CC[CH]O + O=[N+]([O-])C[CH]O | 3.678 |
| C-C | N#CCC(O)[CH]O + [CH2][N+](=O)[O-] | 3.845 |
| C-H | N#CCC(O)[C](O)C[N+](=O)[O-] + hydrogen atom, [H] | 4.111 |
| C-H | N#C[CH]C(O)C(O)C[N+](=O)[O-] + hydrogen atom, [H] | 4.146 |
| C-H | N#CC[C](O)C(O)C[N+](=O)[O-] + hydrogen atom, [H] | 4.180 |
| C-O | N#CCC(O)[CH]C[N+](=O)[O-] + hydroxyl radical, [OH] | 4.193 |
| C-O | N#CC[CH]C(O)C[N+](=O)[O-] + hydroxyl radical, [OH] | 4.268 |
| C-H | N#CCC(O)C(O)[CH][N+](=O)[O-] + hydrogen atom, [H] | 4.312 |
| O-H | N#CCC([O])C(O)C[N+](=O)[O-] + hydrogen atom, [H] | 4.745 |
| O-H | N#CCC(O)C([O])C[N+](=O)[O-] + hydrogen atom, [H] | 4.805 |
| C-C | [C]#N + [CH2]C(O)C(O)C[N+](=O)[O-] | 5.285 |